## Computed geometry (isolated molecules, Å, at the energy minimum)

### C#CCN([C@H]1CNCCC[C@@H]1P(C)C)[C@@H]1C[C@H]1N(C)C, C16H30N3P

50
C16H30N3P
C -0.4119 0.8400 -4.0314
C -0.6781 0.4913 -2.9086
C -1.1063 0.0848 -1.5678
N -0.1219 -0.6677 -0.7912
C 1.0310 0.0890 -0.2549
C 2.0921 0.2198 -1.3475
N 3.2520 0.9849 -0.9053
C 3.2165 2.3769 -1.3331
C 2.2813 3.2176 -0.4799
C 0.8483 2.6883 -0.3929
C 0.6541 1.4165 0.4524
P 1.4937 1.5488 2.1140
C 0.4871 0.3175 3.0411
C 0.6454 3.0596 2.7405
C -0.8057 -1.3960 0.2412
C -0.1758 -2.6747 0.7121
C -1.4193 -2.7086 -0.1300
N -2.6428 -3.0851 0.5107
C -2.7564 -4.5314 0.5897
C -3.7835 -2.5153 -0.1836
H -0.1526 1.1401 -5.0162
H -1.9662 -0.5743 -1.6936
H -1.4724 0.9738 -1.0354
H 1.4613 -0.5781 0.4956
H 2.3990 -0.7936 -1.6068
H 1.6557 0.6558 -2.2496
H 4.0916 0.5510 -1.2567
H 2.9072 2.4611 -2.3870
H 4.2260 2.7822 -1.2553
H 2.2541 4.2263 -0.8995
H 2.7052 3.2980 0.5232
H 0.4634 2.5192 -1.4034
H 0.2229 3.4730 0.0376
H -0.4136 1.3569 0.6978
H -0.5849 0.5071 2.9500
H 0.6983 -0.6918 2.6907
H 0.7649 0.3700 4.0937
H 0.8180 3.1353 3.8140
H -0.4319 3.0255 2.5605
H 1.0555 3.9540 2.2735
H -1.3546 -0.8291 0.9929
H 0.7536 -2.9607 0.2425
H -0.2902 -2.9315 1.7549
H -1.2897 -3.0092 -1.1714
H -2.7952 -5.0023 -0.4043
H -1.8996 -4.9336 1.1265
H -3.6639 -4.7968 1.1300
H -3.7081 -1.4287 -0.1805
H -3.8519 -2.8578 -1.2279
H -4.7016 -2.7980 0.3290

Rotational constants (GHz): 0.435, 0.206, 0.167

### C#CCN(CC)c1nn(B(O)O)c(O)c1S(=O)(=O)Nc1nnon1, C9H12BN7O6S

36
C9H12BN7O6S
C -1.9057 -1.2334 -3.7953
C -1.5275 -1.6731 -2.7391
C -1.0353 -2.1601 -1.4444
N 0.0643 -1.3453 -0.9030
C 1.2543 -1.3429 -1.7647
C 2.5008 -0.9664 -0.9869
C -0.3474 -0.0825 -0.4861
N 0.0404 1.0336 -1.0579
N -0.4970 2.0629 -0.2997
B -0.2048 3.4639 -0.6814
O 0.5544 3.6665 -1.7725
O -0.6825 4.4947 0.0402
C -1.2082 1.5706 0.7274
O -1.7778 2.3819 1.6050
C -1.1750 0.1873 0.6516
S -1.6677 -0.8180 1.9306
O -2.3617 -1.9841 1.5105
O -2.2276 0.0584 2.9151
N -0.2538 -1.4363 2.5586
C 0.8414 -0.6456 2.8016
N 2.1014 -1.1963 2.9019
N 2.8905 -0.2444 3.1302
O 2.1688 0.9241 3.1770
N 0.8460 0.6442 2.9615
H -2.2498 -0.8541 -4.7256
H -0.6678 -3.1800 -1.5489
H -1.8491 -2.1788 -0.7230
H 1.1115 -0.6828 -2.6238
H 1.3501 -2.3590 -2.1465
H 3.3721 -1.0139 -1.6383
H 2.6557 -1.6528 -0.1553
H 2.4310 0.0468 -0.5960
H 0.8024 2.8271 -2.1732
H -1.1907 4.2267 0.8092
H -2.1171 1.8219 2.3287
H -0.0385 -2.3607 2.2125

Rotational constants (GHz): 0.251, 0.223, 0.186

### C#CCN(CC)c1oncc1[Si@](C)(CN)CO, C11H19N3O2Si

36
C11H19N3O2Si
C 0.8978 -1.6279 -4.9115
C 0.8523 -0.7022 -4.1423
C 0.7856 0.4425 -3.2362
N 0.6034 0.0158 -1.8479
C -0.4904 -0.9198 -1.6013
C -1.8694 -0.3006 -1.7728
C 0.8172 0.9782 -0.8965
O 1.2329 2.1670 -1.3598
N 1.4477 3.0350 -0.2651
C 1.1314 2.3217 0.7780
C 0.7160 0.9846 0.4797
Si 0.4062 -0.2944 1.7805
C 1.3823 -1.8640 1.5204
C -1.4430 -0.6468 1.9365
N -2.1203 0.6387 2.2033
C 0.8907 0.4847 3.4267
O 0.1247 1.6476 3.7506
H 0.9493 -2.4431 -5.5901
H 1.7146 1.0036 -3.2983
H -0.0143 1.1153 -3.5626
H -0.3573 -1.7561 -2.2848
H -0.3730 -1.3126 -0.5958
H -1.9941 0.5542 -1.1076
H -2.6429 -1.0322 -1.5407
H -2.0259 0.0347 -2.7974
H 1.1983 2.7711 1.7571
H 1.1978 -2.3282 0.5519
H 1.1427 -2.5946 2.2947
H 2.4500 -1.6492 1.5810
H -1.8638 -1.1948 1.0859
H -1.5743 -1.2851 2.8143
H -3.1105 0.5061 2.3609
H -2.0275 1.2509 1.4018
H 0.8101 -0.2670 4.2236
H 1.9406 0.7875 3.4037
H -0.7850 1.4796 3.4600

Rotational constants (GHz): 0.686, 0.278, 0.246